# Calculated vibrations (gas phase, harmonic)

## CO/C=C/C=C\C=C\CF, C8H11FO

Vibrational wavenumbers, cm⁻¹: 55, 58, 68, 151, 152, 168, 217, 269, 279, 318, 325, 360, 494, 610, 645, 670, 749, 828, 842, 943, 943, 980, 982, 1007, 1043, 1062, 1122, 1172, 1183, 1206, 1247, 1260, 1272, 1289, 1303, 1340, 1363, 1423, 1455, 1478, 1504, 1510, 1516, 1633, 1691, 1706, 3025, 3038, 3078, 3094, 3148, 3151, 3164, 3168, 3189, 3194, 3215
Zero-point energy: 457 kJ/mol
Entropy at 298.15 K (vibrations below 60 cm^-1 counted as 60): 439.9 J/(mol K)
Rotational constants (GHz): 2.323, 0.471, 0.393

## OC[C@]12C[C@H]1NC[C@](S)(/C=C\c1ccnnc1)C2, C13H17N3OS

Vibrational wavenumbers, cm⁻¹: 29, 37, 65, 85, 94, 131, 153, 169, 198, 214, 246, 257, 286, 306, 322, 350, 366, 377, 396, 432, 445, 481, 519, 538, 546, 582, 674, 706, 724, 745, 768, 773, 796, 815, 859, 872, 895, 910, 919, 942, 956, 966, 972, 994, 1004, 1007, 1009, 1019, 1045, 1059, 1070, 1080, 1114, 1122, 1135, 1173, 1174, 1189, 1224, 1236, 1253, 1285, 1300, 1314, 1326, 1332, 1351, 1376, 1386, 1388, 1417, 1435, 1446, 1480, 1486, 1491, 1502, 1510, 1521, 1583, 1627, 1687, 2679, 3010, 3033, 3038, 3083, 3094, 3133, 3138, 3151, 3154, 3160, 3169, 3189, 3202, 3223, 3521, 3823
Zero-point energy: 753 kJ/mol
Entropy at 298.15 K (vibrations below 60 cm^-1 counted as 60): 543.8 J/(mol K)
Rotational constants (GHz): 0.654, 0.255, 0.230

## OC[C@]12C[C@@H]1NC[C@](S)(/C=C/c1ccnnc1)C2, C13H17N3OS

Vibrational wavenumbers, cm⁻¹: 22, 36, 69, 89, 102, 131, 177, 193, 237, 238, 253, 265, 276, 327, 341, 375, 378, 403, 421, 451, 465, 510, 526, 563, 598, 635, 665, 678, 694, 760, 772, 779, 814, 840, 863, 869, 880, 888, 903, 938, 949, 952, 991, 999, 1004, 1016, 1020, 1050, 1068, 1072, 1087, 1102, 1107, 1117, 1150, 1167, 1173, 1194, 1223, 1256, 1262, 1283, 1295, 1313, 1320, 1333, 1349, 1358, 1384, 1395, 1404, 1436, 1455, 1474, 1486, 1493, 1505, 1517, 1546, 1588, 1628, 1690, 2687, 2998, 3036, 3055, 3064, 3090, 3098, 3100, 3139, 3146, 3172, 3176, 3188, 3204, 3238, 3538, 3644
Zero-point energy: 755 kJ/mol
Entropy at 298.15 K (vibrations below 60 cm^-1 counted as 60): 535.5 J/(mol K)
Rotational constants (GHz): 0.778, 0.185, 0.167

## C=C[C@H](OC/C=C/[SiH3])c1ccc(C#N)cc1, C13H15NOSi

Vibrational wavenumbers, cm⁻¹: 20, 23, 48, 73, 80, 90, 118, 151, 159, 176, 197, 218, 238, 288, 313, 353, 371, 407, 443, 468, 525, 552, 564, 603, 616, 640, 653, 687, 725, 773, 781, 834, 845, 860, 890, 930, 950, 954, 955, 957, 976, 980, 998, 1011, 1019, 1026, 1041, 1076, 1129, 1149, 1167, 1196, 1218, 1225, 1231, 1297, 1308, 1316, 1326, 1329, 1338, 1373, 1405, 1436, 1461, 1492, 1546, 1611, 1660, 1666, 1687, 2246, 2249, 2253, 2280, 3003, 3011, 3075, 3124, 3130, 3139, 3165, 3186, 3204, 3210, 3228, 3235
Zero-point energy: 634 kJ/mol
Entropy at 298.15 K (vibrations below 60 cm^-1 counted as 60): 551.9 J/(mol K)
Rotational constants (GHz): 0.618, 0.248, 0.199

## C=C[C@H](OC/C=C\[SiH3])c1ccc(C#N)cc1, C13H15NOSi

Vibrational wavenumbers, cm⁻¹: 30, 34, 43, 63, 74, 107, 120, 134, 146, 198, 218, 248, 279, 286, 340, 370, 404, 412, 439, 512, 537, 554, 578, 609, 612, 634, 652, 689, 723, 746, 771, 814, 843, 859, 869, 937, 946, 958, 976, 977, 992, 997, 1002, 1005, 1021, 1040, 1047, 1055, 1100, 1127, 1148, 1196, 1218, 1220, 1231, 1266, 1305, 1319, 1332, 1337, 1381, 1390, 1432, 1444, 1456, 1508, 1546, 1614, 1660, 1664, 1693, 2226, 2251, 2263, 2281, 2970, 2977, 3008, 3125, 3148, 3153, 3172, 3180, 3194, 3210, 3211, 3246
Zero-point energy: 635 kJ/mol
Entropy at 298.15 K (vibrations below 60 cm^-1 counted as 60): 546.3 J/(mol K)
Rotational constants (GHz): 0.814, 0.250, 0.229

## COC(=O)[C@H](N)C1CC1, C6H11NO2

Vibrational wavenumbers, cm⁻¹: 55, 65, 120, 154, 188, 202, 238, 274, 344, 366, 423, 582, 668, 752, 791, 812, 849, 884, 931, 966, 986, 1040, 1055, 1084, 1087, 1144, 1165, 1185, 1204, 1211, 1226, 1244, 1270, 1326, 1404, 1427, 1460, 1480, 1497, 1509, 1513, 1676, 1792, 3066, 3068, 3149, 3151, 3154, 3179, 3182, 3240, 3252, 3505, 3590
Zero-point energy: 450 kJ/mol
Entropy at 298.15 K (vibrations below 60 cm^-1 counted as 60): 409.6 J/(mol K)
Rotational constants (GHz): 2.992, 1.050, 0.922